## Computed conformers (gas phase, atoms numbered as in the SMILES, hydrogens last, machine-learned potential, ±0.4 kJ/mol)

### CN(/C=C\O)C[N+](=O)[O-]

conformer	shape	energy above the lowest (kJ/mol)
1	C1-N2-C3-C4 -113°; C3-C4-O5-H15 1°; C1-N2-C6-N7 -68°; N2-C6-N7-O8 -3°	0.00
2	C1-N2-C3-C4 126°; C3-C4-O5-H15 1°; C1-N2-C6-N7 -96°; N2-C6-N7-O8 158°; hydrogen bond O5-H···O9 1.96 Å	3.90
3	C1-N2-C3-C4 -112°; C3-C4-O5-H15 0°; C1-N2-C6-N7 -62°; N2-C6-N7-O8 94°	5.73

### CN(/C=C/O)Cc1ccc([N+](=O)[O-])cc1

conformer	shape	energy above the lowest (kJ/mol)
1	C1-N2-C3-C4 7°; C3-C4-O5-H21 157°; C1-N2-C6-C7 -69°; N2-C6-C7-C8 142°; C9-C10-N11-O12 -179°	0.00
2	C1-N2-C3-C4 -1°; C3-C4-O5-H21 1°; C1-N2-C6-C7 -61°; N2-C6-C7-C8 99°; C9-C10-N11-O12 179°	0.05
3	C1-N2-C3-C4 -134°; C3-C4-O5-H21 -2°; C1-N2-C6-C7 -158°; N2-C6-C7-C8 -151°; C9-C10-N11-O12 -179°	0.34
4	C1-N2-C3-C4 -1°; C3-C4-O5-H21 156°; C1-N2-C6-C7 -61°; N2-C6-C7-C8 -76°; C9-C10-N11-O12 0°	0.96
5	C1-N2-C3-C4 -1°; C3-C4-O5-H21 174°; C1-N2-C6-C7 -63°; N2-C6-C7-C8 -80°; C9-C10-N11-O12 -2°	0.96

### CN(/C=C\O)Cc1ccc([N+](=O)[O-])cc1

conformer	shape	energy above the lowest (kJ/mol)
1	C1-N2-C3-C4 -117°; C3-C4-O5-H21 -1°; C1-N2-C6-C7 171°; N2-C6-C7-C8 -63°; C9-C10-N11-O12 -178°	0.00
2	C1-N2-C3-C4 -117°; C3-C4-O5-H21 1°; C1-N2-C6-C7 67°; N2-C6-C7-C8 -119°; C9-C10-N11-O12 0°	0.88
3	C1-N2-C3-C4 -126°; C3-C4-O5-H21 3°; C1-N2-C6-C7 -64°; N2-C6-C7-C8 -86°; C9-C10-N11-O12 1°	2.96

### CN(/C=C\OC(F)(F)F)CC=O

conformer	shape	energy above the lowest (kJ/mol)
1	C1-N2-C3-C4 -155°; C3-C4-O5-C6 -121°; C4-O5-C6-F7 -177°; C1-N2-C10-C11 78°; N2-C10-C11-O12 -9°	0.00
2	C1-N2-C3-C4 156°; C3-C4-O5-C6 -146°; C4-O5-C6-F7 60°; C1-N2-C10-C11 -76°; N2-C10-C11-O12 6°	0.50
3	C1-N2-C3-C4 -17°; C3-C4-O5-C6 127°; C4-O5-C6-F7 177°; C1-N2-C10-C11 -70°; N2-C10-C11-O12 -3°	6.01
4	C1-N2-C3-C4 -8°; C3-C4-O5-C6 -122°; C4-O5-C6-F7 -57°; C1-N2-C10-C11 -70°; N2-C10-C11-O12 -3°	6.29
5	C1-N2-C3-C4 -151°; C3-C4-O5-C6 -126°; C4-O5-C6-F7 -176°; C1-N2-C10-C11 77°; N2-C10-C11-O12 -163°	6.43